Computed reaction enthalpies from bond strengths (isolated molecules, 298.15 K, bond dissociation enthalpies in kJ/mol, from a machine-learned potential, ±2 kJ/mol)

O=C(C=CCBr)CCl + S → O=C(C=CS)CCl + CBr: ΔH 3.3 kJ/mol
  broken: C-C in O=C(C=CCBr)CCl 422.8, S-H in S 380.5
  formed: C-S in O=C(C=CS)CCl 379.1, C-H in CBr 420.9